## Computed bonds broken and formed (isolated molecules, 298.15 K, bond dissociation enthalpies in kJ/mol, ±2 kJ/mol)

CCCOC(=O)CS(C)(=O)=O + ammonia (N) -> CS(=O)(=O)CN + CCCOC=O
Broken: C-C in CCCOC(=O)CS(C)(=O)=O 395.5, N-H in ammonia (N) 448.6
Formed: C-N in CS(=O)(=O)CN 376.4, C-H in CCCOC=O 413.5
ΔH = 844.1 - 789.9 = 54.2 kJ/mol

CSc1cccc(C2CC2)n1 + chloromethane (CCl) -> CSc1cccc(C)n1 + chlorocyclopropane (ClC1CC1)
Broken: C-C in CSc1cccc(C2CC2)n1 465.9, C-Cl in chloromethane (CCl) 349.7
Formed: C-C in CSc1cccc(C)n1 420.0, C-Cl in chlorocyclopropane (ClC1CC1) 383.8
ΔH = 815.6 - 803.8 = 11.8 kJ/mol

CC(=O)NCC(C)CCl + hydrogen chloride (Cl) -> acetyl chloride (CC(=O)Cl) + CC(CN)CCl
Broken: C-N in CC(=O)NCC(C)CCl 407.2, Cl-H in hydrogen chloride (Cl) 431.1
Formed: C-Cl in acetyl chloride (CC(=O)Cl) 352.4, N-H in CC(CN)CCl 418.0
ΔH = 838.3 - 770.4 = 67.9 kJ/mol